Calculated positions (pm), a relaxed molecule. Atoms in no particular order

24
C9H12O3
O -249.6 -313.7 207.1
H -258.4 -106.5 64.4
H -226.0 -49.6 226.6
C 59.1 117.5 -78.4
H -52.0 287.2 -162.9
O -28.8 -275.9 202.0
C 78.6 357.2 -13.7
C -63.1 -20.5 90.0
H 256.7 -213.5 -155.7
C -141.1 -236.5 184.9
H 154.6 333.6 59.5
H 189.8 -57.7 -325.7
H 22.3 -14.0 156.5
H -216.2 -399.2 236.9
O 96.8 76.4 -210.1
H -141.7 29.8 -98.6
C 23.8 262.6 -89.4
H 175.5 -115.0 -22.2
H 143.8 105.3 -10.4
C 164.9 -40.5 -221.9
C -180.3 -98.2 139.9
C -58.1 37.1 -29.8
C 200.7 -126.2 -126.3
H 48.7 460.6 -22.9

SMILES: C=CO[C@@H](C=C)/C=C/CC(=O)O